**Electron affinities of radicals, calculated (gas phase, 298.15 K, ±3 kJ/mol)**

| radical | anion | electron affinity (kJ/mol) |
| --- | --- | --- |
| O=C(O)[CH]Nc1cccc(C(F)(F)F)c1 | O=C(O)[CH-]Nc1cccc(C(F)(F)F)c1 | 169.0 |
| [O]C1CCOC1 | [O-]C1CCOC1 | 204.5 |
| CS[CH]C(=O)c1cccc(C(F)(F)F)c1 | CS[CH-]C(=O)c1cccc(C(F)(F)F)c1 | 218.6 |
| CC([S])CN | CC([S-])CN | 221.8 |
| Cc1ccc(C(=O)[CH]c2ccncc2)cc1 | Cc1ccc(C(=O)[CH-]c2ccncc2)cc1 | 254.8 |
| O=C(O)C[N]c1cccc(C(F)(F)F)c1 | O=C(O)C[N-]c1cccc(C(F)(F)F)c1 | 290.7 |
| [C]#Cc1cccc(CCN(C)C)c1 | [C-]#Cc1cccc(CCN(C)C)c1 | 307.2 |